Computed positions (Å), molecules relaxed and distorted. Atoms in the order of the SMILES, hydrogens last

# N#CC/C=C\N=[N+]=[N-]

3.032 eV higher:
N1: at (0.395, -3.291, -1.490)
C2: at (0.089, -2.375, -0.779)
C3: at (-0.262, -1.390, 0.267)
C4: at (-0.772, -0.079, -0.373)
C5: at (-0.210, 1.188, -0.155)
N6: at (0.699, 1.307, 0.837)
N7: at (1.402, 2.378, 0.855)
N8: at (1.687, 3.285, 1.234)
H9: at (-1.183, -1.723, 0.836)
H10: at (0.541, -1.158, 0.862)
H11: at (-1.475, -0.177, -1.304)
H12: at (-0.494, 1.883, -0.618)

Relaxed:
N1: at (0.325, -3.197, -1.510)
C2: at (0.034, -2.390, -0.733)
C3: at (-0.351, -1.359, 0.233)
C4: at (-0.763, -0.090, -0.455)
C5: at (-0.226, 1.101, -0.187)
N6: at (0.788, 1.240, 0.784)
N7: at (1.236, 2.387, 0.915)
N8: at (1.725, 3.385, 1.132)
H9: at (-1.173, -1.754, 0.833)
H10: at (0.487, -1.175, 0.901)
H11: at (-1.532, -0.145, -1.211)
H12: at (-0.551, 1.996, -0.702)

# CC(=O)CC(=N)CCCO

1.132 eV higher:
C1: at (1.997, 1.550, -0.518)
C2: at (0.607, 2.000, -0.857)
O3: at (0.160, 3.068, -0.643)
C4: at (-0.318, 0.955, -1.459)
C5: at (-1.185, 0.421, -0.214)
N6: at (-1.643, 1.062, 0.668)
C7: at (-1.445, -1.097, -0.287)
C8: at (-0.196, -1.918, 0.173)
C9: at (0.081, -1.826, 1.595)
O10: at (0.688, -0.510, 1.930)
H11: at (2.650, 2.477, -0.253)
H12: at (2.456, 1.063, -1.392)
H13: at (1.981, 0.790, 0.232)
H14: at (0.281, 0.111, -1.913)
H15: at (-0.943, 1.358, -2.165)
H16: at (-1.410, 2.072, 0.536)
H17: at (-1.784, -1.433, -1.272)
H18: at (-2.274, -1.198, 0.362)
H19: at (0.636, -1.701, -0.509)
H20: at (-0.438, -3.022, -0.087)
H21: at (0.911, -2.506, 1.821)
H22: at (-0.753, -2.077, 2.182)
H23: at (-0.047, 0.078, 1.935)

Relaxed:
C1: at (2.031, 1.568, -0.564)
C2: at (0.633, 1.994, -0.907)
O3: at (0.228, 3.123, -0.729)
C4: at (-0.309, 0.920, -1.409)
C5: at (-1.172, 0.395, -0.266)
N6: at (-1.664, 1.124, 0.655)
C7: at (-1.440, -1.085, -0.266)
C8: at (-0.230, -1.928, 0.150)
C9: at (0.130, -1.788, 1.621)
O10: at (0.606, -0.495, 1.955)
H11: at (2.601, 2.417, -0.204)
H12: at (2.515, 1.133, -1.439)
H13: at (1.981, 0.795, 0.207)
H14: at (0.238, 0.096, -1.866)
H15: at (-0.970, 1.360, -2.157)
H16: at (-1.403, 2.102, 0.523)
H17: at (-1.745, -1.374, -1.275)
H18: at (-2.274, -1.277, 0.408)
H19: at (0.645, -1.671, -0.452)
H20: at (-0.454, -2.978, -0.051)
H21: at (0.934, -2.479, 1.867)
H22: at (-0.734, -2.051, 2.239)
H23: at (-0.149, 0.100, 1.965)